Conformers (calculated, gas phase, atoms numbered as in the SMILES, hydrogens last, machine-learned potential, ±0.4 kJ/mol)

C[Si](C)(C)[C@H]1NC[C@H]([Si](C)(C)C)[C@](F)(B(O)O)O1:

conformer: shape | energy above the lowest (kJ/mol)
1: C1-Si2-C5-N6 71°; C7-C8-Si9-C10 -179°; C8-C13-B15-O16 -128°; C13-B15-O16-H42 0°; C13-B15-O17-H43 178°; hydrogen bond O16-H···O18 2.13 Å | 0.00
2: C1-Si2-C5-N6 69°; C7-C8-Si9-C10 173°; C8-C13-B15-O16 -110°; C13-B15-O16-H42 -5°; C13-B15-O17-H43 8°; hydrogen bond O16-H···O18 2.19 Å | 4.49
3: C1-Si2-C5-N6 55°; C7-C8-Si9-C10 69°; C8-C13-B15-O16 -56°; C13-B15-O16-H42 -177°; C13-B15-O17-H43 0°; Si2 on C5 equatorial; Si9 on C8 equatorial; F14 on C13 equatorial; B15 on C13 axial | 17.49
4: C1-Si2-C5-N6 -52°; C7-C8-Si9-C10 85°; C8-C13-B15-O16 -153°; C13-B15-O16-H42 -175°; C13-B15-O17-H43 175°; Si2 on C5 equatorial; Si9 on C8 equatorial; F14 on C13 equatorial; B15 on C13 axial | 28.96

C[Si](C)(C)[C@H]1NC[C@H]([Si](C)(C)C)[C@@](F)(B(O)O)O1:

1: C1-Si2-C5-N6 -172°; C7-C8-Si9-C10 -90°; C8-C13-B15-O16 114°; C13-B15-O16-H42 4°; C13-B15-O17-H43 -178°; Si2 on C5 equatorial; Si9 on C8 equatorial; F14 on C13 axial; B15 on C13 equatorial; hydrogen bond O16-H···O18 2.07 Å | 0.00
2: C1-Si2-C5-N6 -56°; C7-C8-Si9-C10 -69°; C8-C13-B15-O16 -110°; C13-B15-O16-H42 -4°; C13-B15-O17-H43 7°; Si2 on C5 equatorial; Si9 on C8 equatorial; F14 on C13 axial; B15 on C13 equatorial | 1.06

C[Si](C)(C)[C@H]1NCC[C@]1(/C=N/c1cccs1)S(C)(=O)=O:

1: C1-Si2-C5-N6 -175°; C8-C9-C10-N11 15°; C10-N11-C12-C13 -174°; C8-C9-S17-C18 68° | 0.00
2: C1-Si2-C5-N6 71°; C8-C9-C10-N11 19°; C10-N11-C12-C13 -25°; C8-C9-S17-C18 67° | 6.34
3: C1-Si2-C5-N6 79°; C8-C9-C10-N11 -118°; C10-N11-C12-C13 -180°; C8-C9-S17-C18 71° | 11.65
4: C1-Si2-C5-N6 -47°; C8-C9-C10-N11 139°; C10-N11-C12-C13 -33°; C8-C9-S17-C18 -170° | 14.47
5: C1-Si2-C5-N6 -63°; C8-C9-C10-N11 13°; C10-N11-C12-C13 34°; C8-C9-S17-C18 -55° | 20.17

C[Si](C)(C)[C@H]1NCC[C@]1(/C=N\c1cccs1)S(C)(=O)=O:

1: C1-Si2-C5-N6 -176°; C8-C9-C10-N11 19°; C10-N11-C12-C13 -109°; C8-C9-S17-C18 70° | 0.00
2: C1-Si2-C5-N6 -71°; C8-C9-C10-N11 -13°; C10-N11-C12-C13 -61°; C8-C9-S17-C18 -50° | 4.17
3: C1-Si2-C5-N6 58°; C8-C9-C10-N11 -16°; C10-N11-C12-C13 -62°; C8-C9-S17-C18 -50° | 5.53

C[Si](C)(C)[C@H]1NCC[C@H]2[C@H](NN)[C@H]21:

1: C1-Si2-C5-N6 58°; C9-C10-N11-N12 90°; C10-N11-N12-H32 32° | 0.00
2: C1-Si2-C5-N6 57°; C9-C10-N11-N12 69°; C10-N11-N12-H32 -29° | 2.21
3: C1-Si2-C5-N6 61°; C9-C10-N11-N12 -161°; C10-N11-N12-H32 -33° | 2.67
4: C1-Si2-C5-N6 62°; C9-C10-N11-N12 -154°; C10-N11-N12-H32 156° | 3.87
5: C1-Si2-C5-N6 57°; C9-C10-N11-N12 89°; C10-N11-N12-H32 -157° | 6.92

C[Si](C)(C)[C@H]1NCC[C@H]2[C@@H](NN)[C@@H]21:

1: C1-Si2-C5-N6 65°; C9-C10-N11-N12 141°; C10-N11-N12-H32 -28° | 0.00
2: C1-Si2-C5-N6 -176°; C9-C10-N11-N12 -90°; C10-N11-N12-H32 -34° | 0.94
3: C1-Si2-C5-N6 -177°; C9-C10-N11-N12 149°; C10-N11-N12-H32 164° | 6.28